**Bond lengths and angles (computed, gas phase, atoms numbered as in the SMILES, hydrogens last)**

COC(=O)c1cc(C#N)cnc1C(=O)N1CO[C@H]2S[C@H]21

bond,length (Å)
C1-O2,1.435
O2-C3,1.333
C3=O4,1.203
C3-C5,1.492
C5:C6,1.386
C6:C7,1.392
C7-C8,1.433
C8#N9,1.158
C7:C10,1.396
C10:N11,1.330
N11:C12,1.335
C12-C13,1.506
C13=O14,1.217
C13-N15,1.357
N15-C16,1.464
C16-O17,1.416
O17-C18,1.384
C18-S19,1.833
S19-C20,1.845
C12:C5,1.397
C20-N15,1.421
C20-C18,1.468
C1-H21,1.083
C1-H22,1.087
C1-H23,1.086
C6-H24,1.081
C10-H25,1.082
C16-H26,1.091
C16-H27,1.084
C18-H28,1.078
C20-H29,1.078

angle,value (degrees)
C1-O2-C3,114.8
O2-C3-O4,125.3
O2-C3-C5,111.0
O4-C3-C5,123.6
C3-C5-C6,118.5
C3-C5-C12,123.1
C6-C5-C12,118.5
C5-C6-C7,118.4
C6-C7-C8,121.2
C6-C7-C10,118.8
C8-C7-C10,119.9
C7-C8-N9,179.3
C7-C10-N11,123.0
C10-N11-C12,117.9

C1C[C@H]2COC[C@H]2CN1

bond,length (Å)
C1-C2,1.519
C2-C3,1.528
C3-C4,1.519
C4-O5,1.425
O5-C6,1.432
C6-C7,1.530
C7-C8,1.521
C8-N9,1.455
N9-C1,1.458
C7-C3,1.535
C1-H10,1.089
C1-H11,1.102
C2-H12,1.091
C2-H13,1.092
C3-H14,1.092
C4-H15,1.096
C4-H16,1.089
C6-H17,1.090
C6-H18,1.091
C7-H19,1.092
C8-H20,1.101
C8-H21,1.091
N9-H22,1.010

angle,value (degrees)
C2-C1-N9,108.7
C1-C2-C3,111.4
C2-C3-C4,111.6
C2-C3-C7,111.6
C4-C3-C7,100.1
C3-C4-O5,105.2
C4-O5-C6,109.0
O5-C6-C7,106.8
C6-C7-C8,114.9
C6-C7-C3,102.0
C8-C7-C3,113.8
C7-C8-N9,110.4
C8-N9-C1,111.1

COC(=O)O[C@H]1CC[C@H](O)C1

bond,length (Å)
C1-O2,1.430
O2-C3,1.333
C3=O4,1.204
C3-O5,1.330
O5-C6,1.451
C6-C7,1.523
C7-C8,1.527
C8-C9,1.527
C9-O10,1.428
C9-C11,1.534
C11-C6,1.531
C1-H12,1.084
C1-H13,1.086
C1-H14,1.087
C6-H15,1.086
C7-H16,1.090
C7-H17,1.087
C8-H18,1.090
C8-H19,1.091
C9-H20,1.091
O10-H21,0.959
C11-H22,1.088
C11-H23,1.087

angle,value (degrees)
C1-O2-C3,113.7
O2-C3-O4,125.5
O2-C3-O5,108.0
O4-C3-O5,126.5
C3-O5-C6,115.0
O5-C6-C7,109.8
O5-C6-C11,106.1
C7-C6-C11,105.3
C6-C7-C8,102.7
C7-C8-C9,103.0
C8-C9-O10,111.3
C8-C9-C11,104.5
O10-C9-C11,106.5
C9-C11-C6,106.6

COC(=O)O[C@H]1CC[C@@H](O)C1

bond,length (Å)
C1-O2,1.432
O2-C3,1.328
C3=O4,1.210
C3-O5,1.322
O5-C6,1.447
C6-C7,1.532
C7-C8,1.528
C8-C9,1.531
C9-O10,1.414
C9-C11,1.536
C11-C6,1.543
C1-H12,1.083
C1-H13,1.086
C1-H14,1.086
C6-H15,1.086
C7-H16,1.088
C7-H17,1.088
C8-H18,1.093
C8-H19,1.087
C9-H20,1.088
O10-H21,0.965
C11-H22,1.089
C11-H23,1.088

angle,value (degrees)
C1-O2-C3,114.1
O2-C3-O4,124.5
O2-C3-O5,108.2
O4-C3-O5,127.3
C3-O5-C6,118.5
O5-C6-C7,114.3
O5-C6-C11,115.1
C7-C6-C11,106.7
C6-C7-C8,102.8
C7-C8-C9,103.4
C8-C9-O10,111.7
C8-C9-C11,103.1
O10-C9-C11,112.6
C9-C11-C6,105.8

N[C@H]1CC[C@H]1Cc1cccc2nncnc12

bond,length (Å)
N1-C2,1.454
C2-C3,1.543
C3-C4,1.544
C4-C5,1.543
C5-C6,1.524
C6-C7,1.503
C7:C8,1.375
C8:C9,1.417
C9:C10,1.367
C10:C11,1.414
C11:N12,1.361
N12:N13,1.299
N13:C14,1.361
C14:N15,1.311
N15:C16,1.356
C5-C2,1.554
C16:C7,1.424
C16:C11,1.414
N1-H17,1.013
N1-H18,1.012
C2-H19,1.094
C3-H20,1.088
C3-H21,1.089
C4-H22,1.088
C4-H23,1.088
C5-H24,1.093
C6-H25,1.089
C6-H26,1.092
C8-H27,1.083
C9-H28,1.081
C10-H29,1.080
C14-H30,1.081

angle,value (degrees)
N1-C2-C3,109.3
N1-C2-C5,110.8
C3-C2-C5,87.4
C2-C3-C4,88.5
C3-C4-C5,87.8
C4-C5-C6,118.8
C4-C5-C2,88.1
C6-C5-C2,121.1
C5-C6-C7,113.2
C6-C7-C8,121.1
C6-C7-C16,121.9
C8-C7-C16,117.0
C7-C8-C9,122.7
C8-C9-C10,120.6

N[C@H]1CC[C@@H]1Cc1cccc2nncnc12

bond,length (Å)
N1-C2,1.445
C2-C3,1.537
C3-C4,1.545
C4-C5,1.543
C5-C6,1.521
C6-C7,1.501
C7:C8,1.374
C8:C9,1.419
C9:C10,1.367
C10:C11,1.415
C11:N12,1.361
N12:N13,1.299
N13:C14,1.362
C14:N15,1.310
N15:C16,1.355
C5-C2,1.552
C16:C7,1.425
C16:C11,1.411
N1-H17,1.012
N1-H18,1.012
C2-H19,1.094
C3-H20,1.091
C3-H21,1.087
C4-H22,1.090
C4-H23,1.087
C5-H24,1.093
C6-H25,1.091
C6-H26,1.092
C8-H27,1.083
C9-H28,1.081
C10-H29,1.080
C14-H30,1.081

angle,value (degrees)
N1-C2-C3,117.2
N1-C2-C5,123.0
C3-C2-C5,88.1
C2-C3-C4,88.2
C3-C4-C5,88.1
C4-C5-C6,119.4
C4-C5-C2,87.8
C6-C5-C2,118.8
C5-C6-C7,111.2
C6-C7-C8,122.4
C6-C7-C16,120.2
C8-C7-C16,117.3
C7-C8-C9,122.4
C8-C9-C10,120.7